Calculated forces (eV/Å, ±0.009) and positions (Å), distorted molecules. Atoms in the order of the SMILES, hydrogens last

CC(=O)OCc1cccc(CCO)c1

Energy above the relaxed shape: 2.082 eV

atom Fx Fy Fz x y z
C1 -2.186 -1.029 -0.812 3.972 0.857 0.120
C2 3.360 2.519 2.383 2.726 0.622 -0.829
O3 -1.402 0.895 -0.735 2.053 1.528 -1.195
O4 0.630 -3.003 0.371 2.584 -0.621 -1.090
C5 -2.122 1.392 -4.006 1.426 -1.020 -1.734
C6 1.256 -4.681 0.216 0.184 -1.027 -0.874
C7 6.811 1.342 -4.726 -0.144 -2.295 -0.208
C8 -6.847 -1.323 4.387 -1.149 -2.374 0.548
C9 7.251 1.020 -4.999 -2.130 -1.327 0.706
C10 -1.898 -0.845 1.668 -1.859 -0.150 -0.007
C11 -1.045 1.618 0.130 -2.702 1.062 0.179
C12 1.930 1.084 -1.910 -2.128 2.024 1.257
O13 0.200 -1.811 1.306 -1.899 1.479 2.498
C14 0.981 3.868 -1.320 -0.738 -0.085 -0.786
H15 0.149 -0.158 0.142 3.647 0.611 1.124
H16 0.702 -1.127 -0.188 4.810 0.290 -0.179
H17 0.034 1.822 -0.067 4.286 1.848 0.082
H18 0.120 0.748 1.095 1.583 -1.995 -2.268
H19 0.182 -1.420 1.877 1.257 -0.261 -2.641
H20 -0.563 0.827 0.285 0.532 -3.164 -0.387
H21 -0.015 0.537 0.000 -1.363 -3.347 1.015
H22 -5.634 -0.731 4.188 -2.878 -1.430 1.275
H23 0.262 -0.951 1.041 -2.844 1.687 -0.764
H24 -0.166 -0.274 -0.337 -3.687 0.802 0.569
H25 0.022 -0.819 -0.264 -2.718 2.951 1.414
H26 -0.874 -0.020 0.196 -1.127 2.362 0.846
H27 -0.645 1.171 -0.143 -1.402 0.628 2.426
H28 -0.496 -0.651 0.222 -0.474 0.884 -1.266

COC(=O)C/C(=N/CB(O)O)OC

Energy above the relaxed shape: 1.375 eV

atom Fx Fy Fz x y z
C1 -3.662 0.396 2.894 -0.458 3.931 -0.142
O2 0.279 -0.014 -0.653 -1.222 2.738 -0.477
C3 2.932 0.730 2.777 -0.712 1.559 -0.132
O4 -1.743 0.870 -1.516 0.334 1.421 0.538
C5 -3.107 0.003 -1.024 -1.501 0.398 -0.508
C6 0.113 1.269 -1.124 -0.814 -0.879 -0.240
N7 -0.662 -1.486 1.698 -0.991 -1.481 0.820
C8 0.382 4.563 7.297 -0.163 -2.651 1.065
B9 -2.918 1.289 -1.731 1.347 -2.114 1.723
O10 0.273 -1.202 0.225 1.716 -0.791 1.758
O11 3.459 -0.340 1.688 2.078 -3.113 2.178
O12 1.465 -1.222 -1.173 0.098 -1.300 -1.109
C13 -1.378 1.847 0.519 0.446 -0.600 -2.276
H14 0.881 -1.083 0.094 -1.082 4.797 -0.501
H15 2.163 -0.136 -1.031 0.506 3.904 -0.486
H16 0.332 0.110 -1.467 -0.468 3.974 0.998
H17 0.009 -0.476 0.592 -1.775 0.573 -1.574
H18 1.335 0.276 -0.668 -2.487 0.368 0.067
H19 0.961 -3.783 -5.093 0.022 -3.226 0.323
H20 0.271 0.247 -0.929 -0.613 -3.205 1.929
H21 -0.213 0.098 -0.031 1.116 -0.174 1.327
H22 -2.172 -0.637 -0.930 2.975 -2.817 2.561
H23 1.405 -1.043 -0.250 1.264 -1.028 -2.758
H24 0.188 -0.086 0.059 0.687 0.443 -2.050
H25 -0.591 -0.192 -0.224 -0.350 -0.567 -3.000

C#C/N=C/C=C\Br

Energy above the relaxed shape: 0.322 eV

atom Fx Fy Fz x y z
C1 0.270 -1.645 6.694 -0.862 -0.516 3.202
C2 0.167 1.116 -4.655 -0.922 -0.221 2.079
N3 1.801 0.000 -2.397 -1.039 0.136 0.805
C4 -3.395 0.629 1.975 0.024 0.015 -0.013
C5 -0.520 0.188 0.015 -0.144 0.404 -1.385
C6 1.128 -0.442 -0.587 0.807 0.332 -2.303
Br7 -0.717 0.323 -0.249 2.580 -0.329 -1.943
H8 -0.091 0.331 -1.542 -0.813 -0.768 4.276
H9 0.814 -0.290 0.089 0.944 -0.351 0.371
H10 0.308 -0.229 0.504 -1.109 0.785 -1.741
H11 0.234 0.020 0.154 0.633 0.578 -3.343

CP(C)C(=O)C(=O)c1ccc(N)cc1

Energy above the relaxed shape: 2.756 eV

atom Fx Fy Fz x y z
C1 -0.876 0.278 -0.488 -0.264 -1.328 -3.120
P2 0.756 0.771 -0.885 1.513 -1.339 -2.750
C3 0.255 -1.345 -1.543 2.065 0.203 -3.657
C4 -3.885 -3.776 0.266 1.580 -0.512 -1.101
O5 3.100 2.978 0.915 2.361 0.254 -0.716
C6 3.522 11.576 -0.608 0.548 -1.250 -0.024
O7 -2.089 -10.166 -0.973 0.370 -2.333 -0.192
C8 -2.161 -9.004 -0.293 0.004 -0.338 1.018
C9 1.390 7.366 -0.067 0.108 0.918 1.098
C10 4.282 4.541 -4.614 -0.580 1.653 2.102
C11 -3.993 2.908 6.774 -1.333 0.983 2.903
N12 0.089 -4.017 -2.744 -2.074 1.818 3.979
C13 -0.901 -3.068 -1.364 -1.462 -0.370 2.911
C14 0.558 5.293 2.422 -0.886 -1.087 1.849
H15 0.203 0.014 0.834 -0.418 -1.515 -4.209
H16 -0.014 -0.502 -0.047 -0.776 -2.085 -2.544
H17 0.289 0.179 -0.111 -0.791 -0.403 -2.872
H18 -0.452 0.373 -0.151 3.107 0.354 -3.342
H19 0.102 0.255 1.493 2.059 -0.018 -4.780
H20 0.151 0.165 0.272 1.408 1.051 -3.495
H21 -0.474 -0.009 0.566 0.782 1.428 0.394
H22 -0.997 -3.020 0.438 -0.352 2.838 2.088
H23 0.924 1.257 0.317 -1.729 2.710 4.161
H24 0.106 0.276 0.213 -2.288 1.249 4.778
H25 0.414 0.389 -0.151 -2.147 -0.885 3.596
H26 -0.299 -3.710 -0.472 -0.964 -2.079 1.817